**Calculated effects of one substituent (isolated molecules, 298.15 K, from a machine-learned potential, ±0.6 kcal/mol)**

Bond dissociation enthalpy

substituent	molecule	product	bond dissociation enthalpy (kcal/mol)
4-methylphenyl	Cc1ccc(CCS(C)=O)cc1	Cc1ccc(CC[S]=O)cc1 + [CH3]	54.4
isopropenyl	C=C(C)CCS(C)=O	C=C(C)CC[S]=O + [CH3]	54.5
difluoromethyl	CS(=O)CCC(F)F	[CH3] + O=[S]CCC(F)F	54.8
cyclopropyl	CS(=O)CCC1CC1	[CH3] + O=[S]CCC1CC1	54.5
methoxymethyl	COCCCS(C)=O	COCCC[S]=O + [CH3]	54.4
ethynyl	C#CCCS(C)=O	C#CCC[S]=O + [CH3]	54.5
methylthio	CSCCS(C)=O	CSCC[S]=O + [CH3]	54.5
isopropyl	CC(C)CCS(C)=O	CC(C)CC[S]=O + [CH3]	54.4
hydroxymethyl	CS(=O)CCCO	[CH3] + O=[S]CCCO	57.1
amino	CS(=O)CCN	[CH3] + NCC[S]=O	54.8
fluoromethyl	CS(=O)CCCF	[CH3] + O=[S]CCCF	54.5
4-(trifluoromethyl)phenyl	CS(=O)CCc1ccc(C(F)(F)F)cc1	[CH3] + O=[S]CCc1ccc(C(F)(F)F)cc1	54.7

Deprotonation enthalpy

substituent	molecule	product	deprotonation enthalpy (kcal/mol)
dimethylamino	CN(C)CC(=O)c1cccc(S(C)(=O)=O)c1	CN(C)[CH-]C(=O)c1cccc(S(C)(=O)=O)c1	350.5
aminomethyl	CS(=O)(=O)c1cccc(C(=O)CCN)c1	CS(=O)(=O)c1cccc(C(=O)[CH-]CN)c1	349.4
H	CC(=O)c1cccc(S(C)(=O)=O)c1	[CH2-]C(=O)c1cccc(S(C)(=O)=O)c1	353.3
carboxy	CS(=O)(=O)c1cccc(C(=O)CC(=O)O)c1	CS(=O)(=O)c1cccc(C(=O)[CH-]C(=O)O)c1	320.0
acetoxy	CC(=O)OCC(=O)c1cccc(S(C)(=O)=O)c1	CC(=O)O[CH-]C(=O)c1cccc(S(C)(=O)=O)c1	346.2
methoxycarbonyl	COC(=O)CC(=O)c1cccc(S(C)(=O)=O)c1	COC(=O)[CH-]C(=O)c1cccc(S(C)(=O)=O)c1	334.0
trifluoromethyl	CS(=O)(=O)c1cccc(C(=O)CC(F)(F)F)c1	CS(=O)(=O)c1cccc(C(=O)[CH-]C(F)(F)F)c1	336.4
tert-butyl	CC(C)(C)CC(=O)c1cccc(S(C)(=O)=O)c1	CC(C)(C)[CH-]C(=O)c1cccc(S(C)(=O)=O)c1	348.5
vinyl	C=CCC(=O)c1cccc(S(C)(=O)=O)c1	C=C[CH-]C(=O)c1cccc(S(C)(=O)=O)c1	339.1
formyl	CS(=O)(=O)c1cccc(C(=O)CC=O)c1	CS(=O)(=O)c1cccc(C(=O)[CH-]C=O)c1	326.6
methylsulfonyl	CS(=O)(=O)CC(=O)c1cccc(S(C)(=O)=O)c1	CS(=O)(=O)[CH-]C(=O)c1cccc(S(C)(=O)=O)c1	329.6
acetyl	CC(=O)CC(=O)c1cccc(S(C)(=O)=O)c1	CC(=O)[CH-]C(=O)c1cccc(S(C)(=O)=O)c1	330.4

Hydrolysis of the C(=O)-N bond with O

substituent	molecule	product	reaction enthalpy (kcal/mol)
2-oxopropyl	CC(=O)CCC(=O)NO	CC(=O)CCC(=O)O + NO	4.0
2-furyl	O=C(Cc1ccco1)NO	NO + O=C(O)Cc1ccco1	4.5
formyl	O=CCC(=O)NO	NO + O=CCC(=O)O	5.0
methyl	CCC(=O)NO	CCC(=O)O + NO	2.1
2-hydroxyethyl	O=C(CCCO)NO	NO + O=C(O)CCCO	3.3
methylsulfinyl	CS(=O)CC(=O)NO	CS(=O)CC(=O)O + NO	5.6
4-methylphenyl	Cc1ccc(CC(=O)NO)cc1	Cc1ccc(CC(=O)O)cc1 + NO	4.6
methoxy	COCC(=O)NO	COCC(=O)O + NO	5.3
aminomethyl	NCCC(=O)NO	NCCC(=O)O + NO	4.2
bromo	O=C(CBr)NO	NO + O=C(O)CBr	5.4
4-(trifluoromethyl)phenyl	O=C(Cc1ccc(C(F)(F)F)cc1)NO	NO + O=C(O)Cc1ccc(C(F)(F)F)cc1	3.8
4-methoxyphenyl	COc1ccc(CC(=O)NO)cc1	COc1ccc(CC(=O)O)cc1 + NO	4.6